Calculated positions (Å), relaxed molecules. Atoms in the order of the SMILES, hydrogens last

CC(=O)/C=C/N(C)Cc1ccc(F)cc1:

Positions:
C1 0.459 -4.677 1.191
C2 0.634 -3.607 0.139
O3 0.556 -3.878 -1.050
C4 0.892 -2.255 0.638
C5 1.042 -1.249 -0.256
N6 1.329 0.045 0.009
C7 1.414 0.484 1.384
C8 1.120 1.057 -1.005
C9 -0.199 1.784 -0.867
C10 -0.263 3.165 -1.021
C11 -1.474 3.843 -0.921
C12 -2.615 3.111 -0.655
F13 -3.789 3.754 -0.549
C14 -2.590 1.737 -0.488
C15 -1.372 1.078 -0.597
H16 1.362 -4.752 1.797
H17 -0.361 -4.414 1.860
H18 0.255 -5.631 0.714
H19 0.948 -2.095 1.705
H20 0.941 -1.497 -1.307
H21 0.442 0.443 1.885
H22 1.776 1.509 1.407
H23 2.113 -0.150 1.927
H24 1.179 0.562 -1.975
H25 1.936 1.782 -0.959
H26 0.642 3.724 -1.222
H27 -1.539 4.915 -1.040
H28 -3.506 1.206 -0.278
H29 -1.337 0.005 -0.465

CC[C@@H]1O[C@H]1Cl:

Positions:
C1 0.824 -0.846 -1.409
C2 0.560 -0.627 0.076
C3 -0.672 0.197 0.288
O4 -0.540 1.611 -0.002
C5 -0.770 1.221 1.318
Cl6 -2.327 1.649 2.002
H7 -0.001 -1.379 -1.877
H8 0.940 0.110 -1.916
H9 1.732 -1.426 -1.564
H10 0.431 -1.584 0.586
H11 1.406 -0.119 0.540
H12 -1.610 -0.215 -0.067
H13 0.028 1.407 2.023

CC(=O)O[C@@H](CC(C)C)c1ccccc1:

Positions:
C1 -2.271 -0.735 -3.541
C2 -1.422 0.080 -2.611
O3 -0.784 1.053 -2.922
O4 -1.460 -0.424 -1.363
C5 -0.617 0.245 -0.394
C6 -1.219 -0.076 0.962
C7 -0.463 0.531 2.142
C8 -1.112 0.085 3.447
C9 -0.412 2.053 2.067
C10 0.809 -0.217 -0.545
C11 1.817 0.698 -0.830
C12 3.140 0.280 -0.941
C13 3.461 -1.062 -0.779
C14 2.455 -1.985 -0.506
C15 1.137 -1.564 -0.388
H16 -2.360 -0.220 -4.491
H17 -3.252 -0.905 -3.104
H18 -1.800 -1.705 -3.693
H19 -0.665 1.314 -0.598
H20 -2.252 0.282 0.970
H21 -1.257 -1.163 1.076
H22 0.562 0.149 2.120
H23 -0.567 0.474 4.307
H24 -2.139 0.450 3.508
H25 -1.138 -1.002 3.524
H26 -1.420 2.468 2.007
H27 0.150 2.403 1.202
H28 0.065 2.464 2.957
H29 1.560 1.737 -0.985
H30 3.915 1.000 -1.166
H31 4.486 -1.389 -0.870
H32 2.699 -3.031 -0.387
H33 0.357 -2.285 -0.180

C=C[C@@H](N/C=C\C)c1ccc(Cl)cc1:

Positions:
C1 -0.490 2.793 1.801
C2 0.177 1.702 1.432
C3 -0.272 0.784 0.332
N4 0.761 0.765 -0.700
C5 0.482 0.040 -1.862
C6 0.854 0.367 -3.105
C7 1.590 1.613 -3.492
C8 -0.506 -0.608 0.884
C9 -1.796 -1.032 1.188
C10 -2.025 -2.285 1.743
C11 -0.944 -3.118 1.993
Cl12 -1.216 -4.687 2.676
C13 0.353 -2.719 1.696
C14 0.565 -1.464 1.141
H15 -1.413 3.079 1.312
H16 -0.137 3.423 2.605
H17 1.099 1.422 1.928
H18 -1.228 1.156 -0.058
H19 1.109 1.694 -0.886
H20 -0.041 -0.890 -1.681
H21 0.631 -0.347 -3.885
H22 1.440 2.421 -2.775
H23 2.665 1.441 -3.567
H24 1.251 1.975 -4.462
H25 -2.634 -0.377 0.988
H26 -3.026 -2.618 1.974
H27 1.179 -3.386 1.893
H28 1.568 -1.147 0.887